Computed forces (±0.00018 hartree/bohr), one bond to hydrogen stretched or pressed. Atoms in the order of the SMILES, hydrogens last

molecule           bond    relaxed length (bohr)  length (bohr)  force on H, away from its neighbour (hartree/bohr)  energy above the relaxed shape (hartree)
C#CCCN(C)C(=O)CCO  C9–H21  2.064                  2.271          -0.0505                                             0.0058